**Computed enthalpies of isomers (gas phase, 298.15 K, ±0.6 kcal/mol)**

C14H27N3O:

isomer	relative enthalpy (kcal/mol)
CC(=O)NN[C@H]1[C@H]2NCCC[C@@H]2C[C@@H]1C(C)(C)C	0.0
CCO[C@H]1[C@H](NN)N[C@@H]2CC[C@H]3C[C@H](C(C)C)[C@]321	45.0

C7H9NO:

isomer	relative enthalpy (kcal/mol)
CC(=O)c1ccc(C)[nH]1	0.0
CCc1ncccc1O	6.3
C=C(C)c1ccc(O)[nH]1	20.3
OCCc1cccnc1	12.8
COCc1ccccn1	21.7
COCc1cccnc1	24.1

C8H8N4O2:

isomer	relative enthalpy (kcal/mol)
CCOc1ncc(C#N)c(C(N)=O)n1	0.0
CC(=O)Nc1ccc([C@H](O)C#N)nn1	24.9
CCOc1cncc2nc(O)nnc12	37.3
C[C@H](c1noc(C=O)n1)c1ccn[nH]1	50.0
O=Cn1nc2cc(CCO)cnc2n1	37.6
COc1ccc2nnc(NO)cc2n1	61.3